## Geometry (computed, gas phase, Å, at the energy minimum)

31
C10H13F3N2O3
F -0.070 -1.725 -3.872
C -0.378 -0.212 -1.341
H -1.810 1.901 2.364
H 1.353 0.696 -2.198
H -0.319 1.024 2.739
F 1.630 -0.528 -4.429
H -3.161 -1.508 0.551
H 2.635 -0.050 -0.096
H 1.502 -1.040 -1.912
H -1.616 -2.331 0.268
H -2.172 0.522 0.374
H 2.815 -1.332 1.091
H -0.772 3.018 0.476
H 0.459 -1.215 1.519
O 0.500 1.447 0.068
H 0.644 2.867 1.545
C 2.234 -0.449 0.832
C -1.322 0.267 1.011
C 0.501 -0.532 -3.702
C -2.266 -1.901 1.033
C 2.450 0.563 1.887
C 0.828 -0.257 -2.258
N 2.578 1.331 2.741
C -0.139 2.322 1.026
O -1.501 -0.436 -1.719
N 0.850 -0.847 0.660
F -0.305 0.391 -4.224
C -0.941 1.413 1.933
C -0.064 0.150 0.118
H -2.540 -2.668 1.750
O -1.601 -0.881 1.767

Structure: CO[C@H]1CCO[C@]1(NCC#N)C(=O)CC(F)(F)F

31
C10H13F3N2O3
H 1.766 1.820 0.713
C -2.637 0.838 -1.717
H 0.373 2.194 -0.282
H 1.238 -2.740 2.517
O 1.245 -0.417 -0.435
H -2.650 0.248 -2.636
C 0.981 -0.897 -1.772
H -3.442 0.495 -1.062
C -0.457 -1.401 -1.751
C -0.003 0.762 1.240
H 1.704 -1.675 -2.000
H -2.794 1.883 -1.963
H -0.494 -2.453 -1.477
F 1.043 4.290 1.028
H -1.954 -1.031 -0.175
C 0.086 -0.490 0.346
N 0.074 -1.712 1.142
C 2.146 -2.833 0.651
H 1.998 -1.239 1.990
F -0.869 3.521 1.648
C 1.386 -2.084 1.661
N 2.726 -3.431 -0.150
F 0.895 3.106 2.819
O -0.611 0.698 2.282
C 0.692 2.003 0.741
H -0.550 -1.552 1.925
H -0.962 -1.262 -2.704
H 1.111 -0.057 -2.453
O -1.388 0.751 -1.059
C 0.430 3.228 1.574
C -1.083 -0.564 -0.641

Structure: CO[C@H]1CCO[C@@]1(NCC#N)C(=O)CC(F)(F)F

36
C12H18N2O2S2
C -0.459 0.469 -2.301
H 3.236 1.966 -2.523
H -0.134 -2.341 1.853
H 0.678 0.105 5.137
C 2.170 1.925 -2.722
H -1.992 -0.559 -0.206
H -1.783 -0.534 2.190
O -1.574 -0.232 -2.780
C 0.530 0.438 -3.475
H -1.041 -2.230 -2.901
H 1.072 -1.615 -3.668
H 1.048 -2.009 3.900
S -1.439 1.677 0.763
H 0.222 1.217 -4.182
N -1.977 -2.069 4.753
N 0.153 -1.406 2.118
C 0.652 0.101 4.048
C -0.984 -1.740 4.258
C -0.286 1.203 3.520
H 1.663 0.289 3.687
H -1.815 -1.524 -4.333
H 0.358 -0.952 -5.142
H 0.099 2.181 3.807
H 1.626 2.186 -1.812
O 1.879 0.602 -3.135
C -1.090 -1.350 -3.543
S 0.313 -0.296 -0.836
C -1.120 -0.084 0.232
C 0.299 -0.955 -4.057
C 0.268 -1.319 3.580
C -0.301 0.980 2.032
H 0.706 1.087 1.626
H -0.800 1.462 -2.011
H -1.288 1.093 3.938
C -0.809 -0.405 1.697
H 1.920 2.639 -3.512

Structure: CO[C@H]1CCO[C@H]1S[C@@H]1S[C@H]2CC[C@@H](C#N)N[C@H]12

36
C12H18N2O2S2
H 1.603 -2.075 -3.028
C -0.536 -0.324 1.789
H -0.356 4.518 1.220
H -1.889 2.019 0.367
C -1.813 -3.857 -1.579
O 1.537 -1.739 0.192
H -2.746 -3.844 -2.133
C 0.233 -2.722 -1.463
H -2.425 3.275 1.463
O -1.030 -2.784 -2.066
H -0.744 2.531 3.147
N 2.147 3.607 -1.703
C 0.891 2.899 0.489
H 0.073 -2.997 0.737
C -1.552 2.707 1.145
H 0.713 -3.708 -1.483
S -1.081 -0.967 0.195
H 0.457 -0.856 -2.458
H 1.517 3.190 1.335
H -1.307 -4.812 -1.743
H 0.191 1.110 -0.223
H -2.032 -3.742 -0.515
C 1.101 -1.678 -2.150
H 3.058 -1.704 -1.170
H 2.189 -0.169 -0.986
C -0.973 1.900 2.289
H 1.004 1.000 2.551
C 2.077 -1.248 -1.056
C 0.247 -2.226 -0.012
C -0.474 3.641 0.583
C 1.612 3.292 -0.728
S -1.916 0.404 2.753
H -0.772 3.995 -0.403
C 0.216 1.034 1.797
N 0.789 1.442 0.530
H -0.009 -1.114 2.316

Structure: CO[C@H]1CCO[C@H]1S[C@@H]1S[C@@H]2CC[C@H](C#N)N[C@H]12

26
C8H11F3O3S
C -0.185 1.603 -2.417
C 0.861 -0.168 0.555
H 0.588 -1.180 2.526
O 1.164 -2.258 0.817
F -0.655 1.376 2.524
H -1.535 -0.876 -1.794
F -0.366 2.878 1.022
S 1.676 1.238 1.334
H 2.886 -1.072 0.581
O -1.013 -1.591 1.454
F 0.707 3.018 2.878
H 1.992 -1.399 -0.930
C -1.652 -1.691 0.174
H -0.119 -1.819 -1.350
H -0.865 0.885 -0.170
H 0.465 1.988 -3.197
C -0.127 0.170 -0.551
H -1.870 -2.740 -0.017
O 0.600 0.747 -1.612
C 0.321 -1.294 1.477
C 1.900 -1.221 0.139
H -2.595 -1.157 0.287
C -0.849 -1.102 -0.977
H -1.019 1.071 -2.883
H -0.577 2.436 -1.828
C 0.266 2.160 1.961

Structure: CO[C@H]1CCO[C@H]2OC[C@]21SC(F)(F)F

26
C8H11F3O3S
O -2.209 -0.027 -0.394
O -1.499 0.986 1.647
H -0.339 -1.776 0.417
H 1.041 -3.012 -0.909
H -1.274 0.342 -2.246
F 1.661 3.355 -2.002
F -0.320 2.550 -2.298
H -1.748 -0.991 2.195
C 0.353 -0.537 2.002
C -1.168 -0.285 -1.363
H -1.137 0.129 3.424
C -1.064 -0.159 2.380
H 0.693 -1.375 2.611
H -1.124 -1.338 -1.636
H 1.425 -1.553 -1.860
F 0.197 3.471 -0.432
C -1.351 0.915 0.294
C 0.670 2.691 -1.408
H 1.028 0.305 2.165
H -1.535 1.920 -0.079
S 1.357 1.135 -0.821
H 2.729 -2.485 -1.105
C 1.705 -2.146 -0.986
O 1.664 -1.379 0.205
C 0.368 -0.947 0.549
C -0.126 0.214 -0.349

Structure: CO[C@H]1CCO[C@@H]2OC[C@@]21SC(F)(F)F